Computed geometry (isolated molecules, Å, at the energy minimum)

16
C5H9NO
N 1.3806 0.1823 0.1159
H -1.9521 2.5964 -0.5836
H -2.0048 0.2723 0.3524
H -0.1618 -0.7739 -1.0658
C -1.1874 1.8700 -0.8521
C -1.0540 0.7907 0.2143
C 1.2430 -2.2912 0.5494
H -1.4599 1.4355 -1.8140
H -0.7831 1.2413 1.1699
C 0.0056 -0.2050 -0.1566
H -0.2420 2.3964 -0.9739
H 1.9892 -0.2433 -0.5799
C 0.7991 -0.9209 0.8900
O 1.8336 -2.5532 -0.4750
H 0.9995 -3.0816 1.2771
H 0.5946 -0.7158 1.9319
SMILES: CC[C@H]1N[C@@H]1C=O

25
C7H15NO2
H -0.7779 -2.7509 -2.4621
C -0.3454 2.6871 0.2490
H 0.0881 2.9627 -0.7062
N -0.2251 1.2150 0.3739
H -0.3138 1.2282 2.4952
H 1.7218 1.3800 1.1515
H -1.4054 2.9161 0.2477
H 1.5776 1.2661 -0.6160
H 1.1850 -1.0566 1.3437
C -0.4350 -1.9475 -0.5159
H 1.5884 -2.3706 -0.8540
C -1.2930 -2.1226 -1.7331
C 1.5302 -0.6296 0.4020
H -1.4511 -1.1414 -2.1775
H 1.0368 -0.9212 -1.6920
C 0.9838 -1.4636 -0.7501
O -0.8812 0.6304 -0.6786
H 2.6194 -0.6977 0.4138
C 1.2272 0.8565 0.3301
H 0.1644 3.1862 1.0730
C -0.8467 0.7857 1.6536
H -2.2427 -2.5724 -1.4605
O -0.8054 -2.2678 0.5963
H -0.8233 -0.2969 1.6912
H -1.8767 1.1247 1.6249
SMILES: CC(=O)CCC[N+](C)(C)[O-]